Isomers, calculated (isolated molecules, 298.15 K, ±0.01 eV):

C13H14:

isomer: enthalpy above the lowest of these (eV)
- CC#CC/C=C\c1ccc(C)cc1: 0.081
- CC#CC/C=C/c1ccc(C)cc1: 0.000

C6H11N3O2S:

- N#C[C@@H]1CNCC[C@@H]1S(N)(=O)=O: 0.006
- N#C[C@@H]1CNCC[C@H]1S(N)(=O)=O: 0.000